Geometry and vibrations (computed, isolated molecules, Å, at the energy minimum):

C[S@@](=O)/C=N/CC(N)=O, C4H8N2O2S

Frequencies (harmonic, cm-1): 21, 49, 75, 109, 154, 223, 258, 300, 308, 335, 364, 409, 523, 534, 577, 683, 687, 810, 878, 917, 952, 983, 1009, 1064, 1111, 1121, 1237, 1283, 1327, 1350, 1392, 1454, 1466, 1473, 1611, 1694, 1778, 3029, 3040, 3045, 3097, 3156, 3161, 3598, 3741
Zero-point energy: 337.3 kJ/mol
Entropy at 298.15 K (vibrations below 60 cm^-1 counted as 60): 430.9 J/(mol K)
Rotational constants (GHz): 3.918, 0.521, 0.519

17
C4H8N2O2S
S -0.5303 -0.6317 -2.2954
H -1.1639 0.0302 1.8851
C 0.1099 1.7185 2.1106
C -0.1482 0.3091 1.5965
N 0.7960 2.5234 1.2720
H 0.9904 3.4635 1.5615
N 0.1014 0.1731 0.1713
H 0.7857 -2.3840 -3.1537
H 0.5484 -0.3415 2.1275
H 1.0578 2.1968 0.3603
C 0.5483 -2.0659 -2.1417
H 1.4493 -1.7672 -1.6100
O -0.2694 2.0443 3.2171
C -0.7570 -0.4406 -0.5164
H -1.7022 -0.8648 -0.1579
O -1.8301 -1.1101 -2.8122
H 0.0137 -2.8532 -1.6142

CCOc1ccc(B(O)O)c([C@@H](NN)C2CC2)c1N, C12H20BN3O3

Frequencies (harmonic, cm-1): 19, 34, 60, 66, 74, 102, 108, 118, 155, 158, 177, 193, 216, 238, 270, 289, 294, 301, 339, 344, 358, 424, 439, 474, 482, 492, 512, 536, 569, 586, 599, 630, 686, 692, 711, 742, 787, 799, 821, 823, 840, 871, 893, 898, 915, 935, 949, 955, 958, 994, 1038, 1046, 1048, 1054, 1079, 1101, 1132, 1139, 1148, 1166, 1185, 1197, 1202, 1204, 1214, 1230, 1246, 1259, 1297, 1307, 1321, 1332, 1348, 1384, 1393, 1403, 1411, 1424, 1446, 1474, 1481, 1494, 1502, 1512, 1518, 1529, 1538, 1612, 1640, 1652, 1653, 3028, 3046, 3049, 3108, 3127, 3133, 3142, 3147, 3188, 3204, 3212, 3224, 3241, 3467, 3489, 3504, 3520, 3556, 3644, 3852
Zero-point energy: 868.2 kJ/mol
Entropy at 298.15 K (vibrations below 60 cm^-1 counted as 60): 595.6 J/(mol K)
Rotational constants (GHz): 0.488, 0.271, 0.222

39
C12H20BN3O3
H 1.4677 -2.2124 -0.7410
C -4.6680 -1.2485 -0.0331
H 0.8237 -1.8780 1.4775
C -1.8507 -0.2477 0.7504
H 3.6479 -2.4813 -1.9596
H 3.4514 -0.7011 0.9246
H 1.9682 -0.0294 -2.8575
C 1.9760 -1.3137 -1.0542
H 3.4500 0.7743 2.4517
N -0.1032 -1.8731 1.0756
H -5.7494 -1.1298 0.0286
H -0.7942 -2.3086 1.6645
H 1.1719 4.4255 -1.6123
H 2.3649 2.3408 0.6790
C -0.0091 1.6010 -0.2739
H 1.8434 0.8424 2.5374
C 1.8462 -0.1208 -0.1422
B 0.9626 2.7832 -0.6281
H -4.4181 -1.7348 2.0474
H -3.3312 1.2658 0.3813
H -1.7074 2.8901 -0.4834
H 1.5559 -1.7732 -3.1801
N 2.5021 -0.4179 1.1442
C -4.0464 -1.0097 1.3269
N 2.6161 0.8430 1.8798
H 4.0381 -0.7291 -1.6478
H -4.2774 -0.0136 1.7093
C 3.2755 -1.4814 -1.7980
H 2.3679 0.7036 -0.6374
C 0.4140 0.3090 0.0969
O 0.5430 3.7033 -1.5495
C -1.3658 1.9107 -0.1780
C -0.4922 -0.6014 0.6514
H -4.2864 -0.5499 -0.7744
C 2.0310 -1.0566 -2.5288
O -2.6384 -1.2116 1.3156
H -4.4491 -2.2598 -0.3697
C -2.2886 0.9935 0.3189
O 2.1579 2.9975 -0.0119

CC(C)(CCl)NS(=O)(=O)COc1cncc2[nH]c3c(c12)CCO3, C14H18ClN3O4S

Frequencies (harmonic, cm-1): 20, 37, 53, 64, 70, 100, 108, 132, 142, 154, 181, 190, 215, 224, 235, 239, 270, 273, 287, 304, 312, 333, 362, 369, 375, 395, 418, 429, 448, 459, 510, 544, 568, 574, 589, 599, 612, 657, 691, 703, 734, 761, 767, 775, 785, 818, 849, 880, 888, 912, 937, 944, 962, 970, 974, 1001, 1012, 1030, 1045, 1048, 1088, 1122, 1146, 1153, 1159, 1182, 1206, 1214, 1238, 1250, 1262, 1273, 1294, 1299, 1304, 1317, 1324, 1347, 1355, 1374, 1395, 1400, 1405, 1423, 1457, 1468, 1473, 1491, 1494, 1496, 1504, 1509, 1512, 1522, 1525, 1565, 1599, 1624, 1672, 3034, 3051, 3055, 3068, 3078, 3079, 3110, 3119, 3135, 3144, 3145, 3150, 3153, 3163, 3166, 3170, 3525, 3684
Zero-point energy: 848.2 kJ/mol
Entropy at 298.15 K (vibrations below 60 cm^-1 counted as 60): 635.8 J/(mol K)
Rotational constants (GHz): 0.293, 0.204, 0.176

41
C14H18ClN3O4S
C -0.8939 1.5516 -1.2893
H 0.2031 2.6722 -2.7526
O -1.0125 -0.5622 -3.4845
H -2.1614 -1.7327 -1.2882
H 0.7038 2.6042 -0.3018
C 3.9078 -0.3793 0.8779
H 0.6483 0.2141 -0.6739
O 3.4041 0.1874 2.1432
N -2.3087 -1.0255 2.5037
H -1.2485 -2.9984 -2.1590
H 1.2317 0.8704 3.7736
C -0.7792 -1.8434 0.8283
C 2.1054 -0.1092 2.1127
H -1.2100 1.8406 -3.4104
H -2.8589 -2.3149 0.9840
O 1.0982 -1.5009 -2.5282
C -0.0284 -0.3920 2.5723
H -0.3744 1.7288 0.8071
H -0.9102 3.2351 0.0499
C -2.0313 -1.7638 1.4144
C -1.3204 -0.3385 3.0737
C 1.6618 -0.9423 1.1325
H 4.0072 0.4566 0.1880
C -1.1748 -2.1575 -1.4723
H 2.7663 -1.3493 -0.7196
N -0.0180 0.3644 -1.4208
O -0.5460 -2.6038 -0.3003
Cl -3.4540 2.4271 -0.7362
C -2.3179 1.0749 -0.9918
H -1.5708 0.2548 3.9443
S -0.2004 -0.9308 -2.3682
H -1.4215 3.3000 -2.4270
H 3.1422 -2.4274 0.6244
H -2.3357 0.4785 -0.0819
C 0.2823 -1.1589 1.4183
C -0.8312 2.3950 -2.5559
H 4.8828 -0.8011 1.0949
N 1.1357 0.2502 2.9917
C 2.8671 -1.4048 0.3621
C -0.3320 2.3278 -0.1049
H -2.7075 0.5031 -1.8300

FC(F)c1ccc2[nH]ccc2c1, C9H7F2N

Frequencies (harmonic, cm-1): 20, 102, 169, 220, 258, 340, 376, 400, 428, 486, 535, 575, 602, 618, 684, 733, 771, 783, 805, 851, 873, 911, 919, 955, 972, 1088, 1094, 1110, 1111, 1159, 1186, 1257, 1273, 1298, 1354, 1379, 1394, 1413, 1460, 1491, 1525, 1562, 1632, 1675, 3082, 3186, 3202, 3210, 3255, 3273, 3693
Zero-point energy: 375.3 kJ/mol
Entropy at 298.15 K (vibrations below 60 cm^-1 counted as 60): 398.1 J/(mol K)
Rotational constants (GHz): 2.470, 0.562, 0.468

19
C9H7F2N
H -0.8589 -3.3022 -0.3998
C -0.2046 -0.4475 0.9184
C 0.7751 2.8131 -0.7243
H -0.5237 -0.9764 3.0847
C 0.4076 1.3777 -0.5044
C -0.3294 -1.2600 -0.2283
H -1.0967 -3.4070 2.0895
H 0.4788 0.9603 -2.6167
F 1.8700 2.9064 -1.5329
C -0.5179 -1.2688 2.0497
H -0.1858 -1.4090 -2.3865
F 1.0910 3.4256 0.4453
C -0.0915 -0.7753 -1.5156
C 0.1687 0.8948 0.7677
C 0.2750 0.5499 -1.6375
H -0.0162 3.3972 -1.1947
C -0.8132 -2.5109 1.5665
N -0.7023 -2.5106 0.1936
H 0.2740 1.5427 1.6254